Computed conformers (isolated molecules, atoms numbered as in the SMILES, hydrogens last, ±0.1 kcal/mol)

**NC/C=C/S**

conformer: shape | relative energy (kcal/mol)
1: H6-N1-C2-C3 -176°; N1-C2-C3-C4 -124°; C3-C4-S5-H12 -1° | 0.00
2: H6-N1-C2-C3 -64°; N1-C2-C3-C4 -116°; C3-C4-S5-H12 0° | 0.13
3: H6-N1-C2-C3 -59°; N1-C2-C3-C4 0°; C3-C4-S5-H12 0° | 0.35
4: H6-N1-C2-C3 -64°; N1-C2-C3-C4 -116°; C3-C4-S5-H12 178° | 0.40
5: H6-N1-C2-C3 -65°; N1-C2-C3-C4 123°; C3-C4-S5-H12 -179° | 0.42

**NC/C=C\S**

1: H6-N1-C2-C3 174°; N1-C2-C3-C4 61°; C3-C4-S5-H12 -21° | 0.00
2: H6-N1-C2-C3 65°; N1-C2-C3-C4 -133°; C3-C4-S5-H12 161° | 0.37
3: H6-N1-C2-C3 -61°; N1-C2-C3-C4 -119°; C3-C4-S5-H12 161° | 0.75
4: H6-N1-C2-C3 54°; N1-C2-C3-C4 -119°; C3-C4-S5-H12 -3° | 1.53
5: H6-N1-C2-C3 60°; N1-C2-C3-C4 0°; C3-C4-S5-H12 -179° | 2.14

**CO[C@H]1CS[C@H]1OC**

1: C1-O2-C3-C4 179°; S5-C6-O7-C8 -74° | 0.00
2: C1-O2-C3-C4 177°; S5-C6-O7-C8 49° | 0.48
3: C1-O2-C3-C4 71°; S5-C6-O7-C8 -76° | 1.56
4: C1-O2-C3-C4 -40°; S5-C6-O7-C8 -75° | 1.90
5: C1-O2-C3-C4 73°; S5-C6-O7-C8 52° | 1.98

**CO[C@H]1SC[C@@H]1OC**

1: C1-O2-C3-S4 71°; C5-C6-O7-C8 175° | 0.00
2: C1-O2-C3-S4 74°; C5-C6-O7-C8 76° | 0.73
3: C1-O2-C3-S4 -59°; C5-C6-O7-C8 175° | 1.34
4: C1-O2-C3-S4 -61°; C5-C6-O7-C8 74° | 1.87
5: C1-O2-C3-S4 74°; C5-C6-O7-C8 -67° | 2.69

**COCCC(=N)OCc1cccs1**

1: C1-O2-C3-C4 179°; O2-C3-C4-C5 68°; C3-C4-C5-N6 -26°; C4-C5-O7-C8 177°; C5-O7-C8-C9 179°; hydrogen bond N6-H···O2 2.19 Å | 0.00
2: C1-O2-C3-C4 -175°; O2-C3-C4-C5 64°; C3-C4-C5-N6 -125°; C4-C5-O7-C8 179°; C5-O7-C8-C9 179° | 0.22
3: C1-O2-C3-C4 180°; O2-C3-C4-C5 179°; C3-C4-C5-N6 108°; C4-C5-O7-C8 173°; C5-O7-C8-C9 -83° | 0.32
4: C1-O2-C3-C4 -178°; O2-C3-C4-C5 -179°; C3-C4-C5-N6 120°; C4-C5-O7-C8 -179°; C5-O7-C8-C9 -178° | 0.75
5: C1-O2-C3-C4 179°; O2-C3-C4-C5 179°; C3-C4-C5-N6 -116°; C4-C5-O7-C8 -180°; C5-O7-C8-C9 179° | 0.76

**CN1CCC[C@](C(N)=O)(C(=O)OCCl)[C@]1(/C=N/O)C(=O)NC(=O)O**

1: C5-C6-C7-N8 -86°; C6-C7-N8-H34 13°; C5-C6-C10-O11 -143°; C6-C10-O12-C13 179°; C10-O12-C13-Cl14 -170°; C1 on N2 equatorial; C7 on C6 axial; C10 on C6 equatorial; C16 on C15 equatorial; C19 on C15 axial; hydrogen bond N21-H···N17 1.88 Å; hydrogen bond O24-H···O20 1.68 Å | 0.00
2: C5-C6-C7-N8 -174°; C6-C7-N8-H34 -10°; C5-C6-C10-O11 -100°; C6-C10-O12-C13 179°; C10-O12-C13-Cl14 -83°; hydrogen bond N8-H···O20 1.87 Å; hydrogen bond N21-H···N2 2.02 Å | 2.42
3: C5-C6-C7-N8 -90°; C6-C7-N8-H34 11°; C5-C6-C10-O11 -155°; C6-C10-O12-C13 -177°; C10-O12-C13-Cl14 86°; C1 on N2 axial; C7 on C6 axial; C10 on C6 equatorial; C16 on C15 equatorial; C19 on C15 axial; hydrogen bond O24-H···O20 1.72 Å | 2.71
4: C5-C6-C7-N8 -97°; C6-C7-N8-H34 6°; C5-C6-C10-O11 -151°; C6-C10-O12-C13 177°; C10-O12-C13-Cl14 -86°; C1 on N2 equatorial; C7 on C6 axial; C10 on C6 equatorial; C16 on C15 equatorial; C19 on C15 axial; hydrogen bond N21-H···N17 1.87 Å | 3.62
5: C5-C6-C7-N8 -49°; C6-C7-N8-H34 -16°; C5-C6-C10-O11 -36°; C6-C10-O12-C13 173°; C10-O12-C13-Cl14 164°; C1 on N2 equatorial; C7 on C6 axial; C10 on C6 equatorial; C16 on C15 equatorial; C19 on C15 axial; hydrogen bond N21-H···N17 1.88 Å; hydrogen bond O24-H···O20 1.69 Å | 4.37